Calculated bond dissociation enthalpies of c1csc(-n2cccc2)c1 (gas phase, 298.15 K, some bonds left out, from a machine-learned potential, ±2 kJ/mol)

| bond | radicals formed | bond dissociation enthalpy (kJ/mol) |
| --- | --- | --- |
| C-H | [c]1cccn1-c1cccs1 + [H] | 501.7 |
| C-H | [c]1ccn(-c2cccs2)c1 + [H] | 500.7 |
| C-H | [c]1ccsc1-n1cccc1 + [H] | 486.1 |
| C-H | [c]1csc(-n2cccc2)c1 + [H] | 483.3 |
| C-N | [c]1cccs1 + C1=C[N]C=C1 | 401.3 |